# Isomers, computed (gas phase, 298.15 K, machine-learned potential, ±2 kJ/mol)

## C6H8N2O3S

isomer	enthalpy above the lowest of these (kJ/mol)
COc1cc(S(N)(=O)=O)ccn1	57.0
Cc1nc(S)c(OCC(=O)O)[nH]1	0.0

## C9H9ClO4

isomer	enthalpy above the lowest of these (kJ/mol)
O=C(OCO)OCc1ccc(Cl)cc1	0.0
O=C(CCCl)OC(=O)Cc1ccco1	51.5